## Calculated tautomeric equilibria (gas phase, 298.15 K, ±0.5 kcal/mol)

tautomer A,tautomer B,ΔH (A to B) (kcal/mol),ΔG (A to B) (kcal/mol)
C=CCOC(=O)CC1CCC1,C=CCOC(O)=CC1CCC1,25.0,24.8
C=CCOC(=O)CC1CO1,C=CCOC(O)=CC1CO1,21.5,22.1
C=CCOC(=O)CCC,C=CCOC(O)=CCC,25.8,25.2
C=CCOC(=O)CCC(=O)O,C=CCOC(O)=CCC(=O)O,25.2,25.4
C=CCOC(=O)CCC(=O)O,C=CCOC(=O)CC=C(O)O,22.3,22.7
C=CCOC(=O)CCC(=O)O,C=CCOC(O)=CC=C(O)O,46.7,46.9
C=CCOC(=O)CCC(C)=O,C=CCOC(O)=CC=C(C)O,33.6,33.2
C=CCOC(=O)CCC(C)=O,C=CCOC(O)=CCC(=C)O,38.4,39.1
C=CCOC(=O)CCC(C)=O,C=CCOC(O)=CCC(C)=O,24.1,24.8
C=CCOC(=O)CCC(C)=O,C=CCOC(=O)CC=C(C)O,9.4,10.4
C=CCOC(=O)CCCO,C=CCOC(O)=CCCO,24.4,24.6